**Deprotonation enthalpies, computed (isolated molecules, 298.15 K, ±0.5 kcal/mol)**

Nc1ccoc1:

ion formed	atom	deprotonation enthalpy (kcal/mol)
[NH-]c1ccoc1	N	374.7

Nc1cocc1-c1ccccc1:

ion formed	atom	deprotonation enthalpy (kcal/mol)
[NH-]c1cocc1-c1ccccc1	N	367.1

Nc1cocc1C(F)(F)F:

ion formed	atom	deprotonation enthalpy (kcal/mol)
[NH-]c1cocc1C(F)(F)F	N	364.9